Reaction energies (computed, gas phase, 298.15 K, ±0.03 eV)

| reaction | type | heat of reaction (eV) | Gibbs energy of reaction (eV) |
| --- | --- | --- | --- |
| O=C(O)CC(Cl)C1CO1 + methylamine, CN -> CNC(=O)CC(Cl)C1CO1 + water, O | condensation of the acid with methylamine | -0.317 | -0.295 |
| O=C(O)CC(Cl)C1CO1 + methane, C -> acetic acid, CC(=O)O + CC(Cl)C1CO1 | exchange of groups with methane | 0.038 | -0.070 |
| O=C(O)CC(Cl)C1CO1 + chlorine, ClCl -> O=C(O)C(Cl)C(Cl)C1CO1 + hydrogen chloride, Cl | chlorination of a saturated carbon | -1.000 | -0.960 |
| O=C(O)CC(Cl)C1CO1 + water, O -> O=C(O)CC(Cl)C(O)CO | opening of the epoxide with water | -1.033 | -0.510 |
| O=C(O)CC(Cl)C1CO1 -> O=C(O)C=CC1CO1 + hydrogen chloride, Cl | loss of hydrogen chloride | 0.583 | 0.123 |
| O=C(O)CC(Cl)C1CO1 -> O=C(O)CC=C1CO1 + hydrogen chloride, Cl | loss of hydrogen chloride | 0.951 | 0.468 |
| O=C(O)CC(Cl)C1CO1 + methane, C -> propionic acid, CCC(=O)O + chloromethyloxirane, ClCC1CO1 | exchange of groups with methane | 0.201 | 0.089 |
| O=C(O)CC(Cl)C1CO1 + chlorine, ClCl -> O=C(O)CC(Cl)(Cl)C1CO1 + hydrogen chloride, Cl | chlorination of a saturated carbon | -1.068 | -1.012 |
| CS(=O)CC(=S)OCC(F)F + chlorine, ClCl -> CS(=O)CC(=S)OCC(F)(F)Cl + hydrogen chloride, Cl | chlorination of a saturated carbon | -1.237 | -1.212 |
| CS(=O)CC(=S)OCC(F)F + chlorine, ClCl -> CS(=O)C(Cl)C(=S)OCC(F)F + hydrogen chloride, Cl | chlorination of a saturated carbon | -1.045 | -1.035 |
| CS(=O)CC(=S)OCC(F)F + methane, C -> CCS(C)=O + FC(F)COC=S | exchange of groups with methane | 0.282 | 0.149 |
| CS(=O)CC(=S)OCC(F)F + methane, C -> CC(=S)OCC(F)F + dimethyl sulfoxide, CS(C)=O | exchange of groups with methane | 0.032 | -0.114 |
| NC(=O)CNCC1CC1 + methane, C -> CCNCC1CC1 + formamide, NC=O | exchange of groups with methane | 0.448 | 0.338 |
| NC(=O)CNCC1CC1 + methane, C -> methylcyclopropane, CC1CC1 + CNCC(N)=O | exchange of groups with methane | 0.225 | 0.138 |
| NC(=O)CNCC1CC1 + water, O -> ammonia, N + O=C(O)CNCC1CC1 | hydrolysis of the C(=O)-N bond | 0.115 | 0.135 |
| NC(=O)CNCC1CC1 + chlorine, ClCl -> NC(=O)CNCC1CC1Cl + hydrogen chloride, Cl | chlorination of a saturated carbon | -1.200 | -1.150 |
| NC(=O)CNCC1CC1 + hydrogen, [H][H] -> CC(C)CNCC(N)=O | opening of the three-membered ring with hydrogen | -1.615 | -1.267 |
| NC(=O)CNCC1CC1 + hydrogen, [H][H] -> CCCCNCC(N)=O | opening of the three-membered ring with hydrogen | -1.507 | -1.183 |
| NC(=O)CNCC1CC1 + chlorine, ClCl -> NC(=O)CNCC1(Cl)CC1 + hydrogen chloride, Cl | chlorination of a saturated carbon | -1.330 | -1.273 |
| COC(=O)COC(=O)CCl + methane, C -> COC(=O)CCl + methyl acetate, COC(C)=O | exchange of groups with methane | 0.075 | -0.066 |
| COC(=O)COC(=O)CCl + chlorine, ClCl -> COC(=O)COC(=O)C(Cl)Cl + hydrogen chloride, Cl | chlorination of a saturated carbon | -0.992 | -0.954 |
| COC(=O)COC(=O)CCl + water, O -> COC(=O)CO + O=C(O)CCl | hydrolysis of the C(=O)-O bond | 0.072 | -0.011 |
| COC(=O)COC(=O)CCl + methane, C -> chloroethane, CCCl + COC(=O)COC=O | exchange of groups with methane | 0.195 | 0.109 |
| COC(=O)COC(=O)CCl + water, O -> COC(=O)COC(=O)CO + hydrogen chloride, Cl | exchange of chlorine for hydroxyl | 0.052 | 0.075 |
| COC(=O)COC(=O)CCl + chlorine, ClCl -> O=C(CCl)OCC(=O)OCCl + hydrogen chloride, Cl | chlorination of a saturated carbon | -1.185 | -1.145 |
| COC(=O)COC(=O)CCl + water, O -> methanol, CO + O=C(O)COC(=O)CCl | hydrolysis of the C(=O)-O bond | 0.231 | 0.177 |